Geometry (calculated, isolated molecules, Å, at the energy minimum):

CN(C)[C@@]1(SCCOc2ccc([P@@](C)CF)c(Br)c2)CCCS1, C16H24BrFNOPS2:

Rotational constants (GHz): 0.383, 0.054, 0.051

47
CN(C)[C@@]1(SCCOc2ccc([P@@](C)CF)c(Br)c2)CCCS1 C16H24BrFNOPS2
C -1.1402 -1.8921 0.8825
H 6.2187 3.6105 0.7669
H -6.8593 -3.3614 -1.5563
C 0.6463 -0.3625 1.1779
H 1.2041 3.8526 -0.4139
H 5.8627 3.5780 -0.9682
C -1.5499 -3.2163 0.7159
H 2.6528 1.3674 -2.7121
C 2.1304 2.1786 -2.2141
H 0.8410 2.6345 0.8225
O 0.1955 -1.7027 1.0037
H -4.1552 -0.3903 0.8023
H -0.0018 2.5910 -0.7359
S 3.8531 3.6118 0.3563
H 0.2369 0.0514 2.1033
C -2.8960 -3.4982 0.5935
C 4.3615 1.1938 -0.6965
C -2.0910 -0.8773 0.9182
H -0.8091 -4.0014 0.6916
H -1.8043 0.1545 1.0474
C -6.4725 -1.3176 0.6212
H 1.1385 2.2508 -2.6545
S 2.8908 1.1901 1.6433
C 5.6344 1.6479 -0.0024
Br -3.3722 -5.3227 0.3821
H -6.1132 -0.6086 -0.1220
H 2.4651 -1.0983 2.0363
C 5.5838 3.1703 0.0024
C 2.1553 -0.4161 1.2451
H 6.5210 1.2876 -0.5241
N 1.9650 1.9037 -0.7908
C -5.8086 -3.1904 -1.3168
F -5.3788 -2.0922 -2.0566
C -3.8879 -2.5080 0.6120
H 0.3296 0.2521 0.3354
C 3.1861 1.9059 -0.0199
H 2.6591 3.1229 -2.3979
C 0.9483 2.7991 -0.2463
H -5.2238 -4.0557 -1.6246
H 4.2243 0.1133 -0.6630
P -5.6566 -2.9553 0.5069
H 2.5602 -0.7839 0.3039
H -6.3381 -0.9080 1.6210
C -3.4390 -1.1984 0.7790
H -7.5396 -1.4780 0.4685
H 5.6565 1.2716 1.0188
H 4.4158 1.4961 -1.7417

CN(C)[C@@]1(SCCOc2ccc([P@](C)CF)c(Br)c2)CCCS1, C16H24BrFNOPS2:

Rotational constants (GHz): 0.382, 0.060, 0.056

47
CN(C)[C@@]1(SCCOc2ccc([P@](C)CF)c(Br)c2)CCCS1 C16H24BrFNOPS2
H 1.2240 6.8973 -0.5362
H 1.4115 -3.6223 1.5306
H -2.0597 6.1966 1.3743
C 1.0701 -5.7180 -0.3654
H -2.2378 -3.3047 1.6887
C -1.6949 -2.4641 1.2378
C 0.3889 -3.4198 1.8337
H -0.0556 -4.3382 2.2378
C 1.1854 4.1278 -0.5057
C -0.1695 -1.4624 -2.0902
H 1.7011 -3.6225 -0.5115
C 1.4592 6.9521 0.5284
C -0.5355 3.3146 0.9070
H -1.5449 0.0084 -1.3323
C -0.4672 -3.7346 -0.4353
N -0.3905 -2.8740 0.7283
H -0.2890 -1.1801 -3.1361
F 2.7913 6.5948 0.6936
C 1.1843 2.9350 -1.2041
H -0.3287 -0.5506 -0.1561
C 0.2989 1.9163 -0.8491
H 0.4160 -2.6726 2.6242
O 0.3607 0.7811 -1.5846
H -1.2691 1.3429 0.5285
C -1.1973 6.7300 0.9828
H 1.2473 -5.7460 0.7087
Br -1.7159 3.4741 2.3857
C 0.3127 4.3659 0.5695
H 1.3404 7.9836 0.8634
C -0.2455 -6.4096 -0.6842
C 0.9116 -4.2860 -0.8611
P 0.3455 5.9029 1.5636
H 1.8679 2.7689 -2.0238
H -1.5441 -1.7018 2.0011
S -1.5379 -5.2430 -0.1770
C -0.5739 2.1061 0.2180
H -1.2617 6.7612 -0.1048
S -1.2738 -2.8737 -1.8348
C -0.5005 -0.2873 -1.1995
H 1.9065 -6.2119 -0.8615
H -1.2176 7.7455 1.3785
H 1.9029 4.8836 -0.7903
H -2.2991 -2.0509 0.4355
H 0.9420 -4.2919 -1.9499
H 0.8644 -1.7730 -1.9445
H -0.3871 -7.3357 -0.1316
H -0.3358 -6.6138 -1.7503

N#CC[C@@H]1C[N@@]1CN, C5H9N3:

Rotational constants (GHz): 2.810, 1.614, 1.085

17
N#CC[C@@H]1C[N@@]1CN C5H9N3
C 1.2058 -1.2628 0.0612
N 0.8064 0.0942 -0.3079
H -0.1126 -0.6431 -2.0677
H 2.0276 -1.3341 0.7597
N -2.1103 1.6836 1.8811
H 1.2865 0.4158 -2.2934
C -1.3130 0.8477 1.9242
H -0.9789 -1.0954 -0.0002
N -0.4991 1.3799 -1.8964
H -0.0638 2.2268 -1.5555
H -0.6661 -1.0362 2.5521
C 0.3846 0.2644 -1.7024
H -1.3527 1.2584 -1.3666
H 0.6171 0.1558 2.3157
H 1.1820 -2.0202 -0.7131
C -0.0955 -0.7078 0.4987
C -0.3182 -0.2270 1.9104

OCCc1ncoc1CO, C6H9NO3:

Rotational constants (GHz): 1.698, 1.300, 0.847

19
OCCc1ncoc1CO C6H9NO3
O 1.5004 1.9794 -0.5097
H 0.7961 1.7011 1.4227
H -1.5995 1.4702 -2.0486
C -1.9646 0.0704 -0.7298
H -1.9868 -1.1323 1.0315
H -3.0190 0.3212 -0.5991
C 1.1923 -0.1658 0.5366
H 2.5099 1.3811 1.1357
O -1.2480 1.2160 -1.1940
H -1.3942 0.5116 1.2752
H 2.2038 -3.0647 -0.1896
C 1.5832 -2.2164 0.0369
H -1.8805 -0.7485 -1.4470
C 1.5124 1.2717 0.7164
C -1.3674 -0.3457 0.6016
C 0.0258 -0.8495 0.4619
H 0.6293 1.8232 -0.8958
O 2.2093 -1.0457 0.2614
N 0.2976 -2.1771 0.1335

Cc1cccc(C(C)C)c1Cl, C10H13Cl:

Rotational constants (GHz): 1.313, 0.847, 0.562

24
Cc1cccc(C(C)C)c1Cl C10H13Cl
C -0.9862 -3.3295 0.2660
C -0.7916 0.7667 -1.0199
Cl 1.3227 -1.7106 1.2913
H -0.7533 1.7923 -1.3565
H 1.7687 2.3112 2.1411
C -1.8266 -0.0516 -1.4507
H -0.1055 -3.8840 -0.0570
C 0.9542 1.7068 1.7412
C 1.3075 1.1892 0.3449
H 0.7647 0.8869 2.4316
H 2.4973 2.8871 -0.2202
H 0.7996 3.0704 -0.6256
C -1.8875 -1.3730 -1.0328
C 1.6206 2.3540 -0.5866
H 1.8268 2.0140 -1.6011
H 0.0589 2.3285 1.6939
C 0.1080 -1.0477 0.2327
C -0.9189 -1.8999 -0.1814
H 2.2082 0.5795 0.4307
H -2.5844 0.3415 -2.1138
H -1.0249 -3.3978 1.3527
H -2.6914 -2.0139 -1.3694
H -1.8708 -3.8101 -0.1453
C 0.2038 0.2900 -0.1658

COCO[SiH2]c1ccc(N)cc1, C8H13NO2Si:

Rotational constants (GHz): 1.564, 0.475, 0.410

25
COCO[SiH2]c1ccc(N)cc1 C8H13NO2Si
H 0.8944 -4.3093 0.7519
C 1.3213 -2.3229 0.7446
C 1.9215 -0.0179 0.3547
H -2.3944 3.1788 -0.2049
H -2.0184 2.9579 -1.9459
C 0.6532 0.4249 0.7508
H -0.7284 2.5280 1.8059
H 3.2442 -1.6789 0.0364
C 0.0525 -1.8992 1.1520
H -1.2651 -0.2528 1.4552
H 1.4660 3.0037 0.8400
H -2.1275 0.7906 -2.7924
O -0.4519 2.7289 -0.7052
C 2.2554 -1.3646 0.3457
Si 0.2237 2.2220 0.7154
O -2.2759 1.2823 -0.7866
H 2.4198 -3.9382 0.1875
N 1.6683 -3.6690 0.7993
C -1.8298 2.5953 -0.9325
H -0.7158 0.3492 -1.7978
H 2.6690 0.7028 0.0460
H -0.6754 -2.6332 1.4749
H -2.2340 -0.5530 -1.6307
C -0.2700 -0.5515 1.1502
C -1.8029 0.4261 -1.8145